**Computed geometry (isolated molecules, Å, at the energy minimum)**

N[C@@H](CC(=O)O)c1cccs1, C7H9NO2S:

20
N[C@@H](CC(=O)O)c1cccs1
N 1.9636 0.1138 -0.1463
C -1.2899 -0.8924 -1.4933
H 0.5836 -1.4496 0.3455
C -1.5178 0.9478 -2.8760
C -0.2876 -0.0994 -1.0076
H 0.9690 0.3771 4.4599
O 1.8429 -0.7323 2.6874
H -1.5060 -1.8725 -1.0938
C 0.1048 0.3446 1.3998
C 0.6187 -0.3703 0.1538
H -0.9378 0.0862 1.5893
S -0.2021 1.3877 -1.8713
H 0.1447 1.4248 1.2506
C 0.8942 0.0095 2.6329
O 0.4099 0.6413 3.7184
C -2.0004 -0.2914 -2.5691
H 2.2855 -0.2861 -1.0182
H 2.5953 -0.1950 0.5820
H -1.8514 1.6163 -3.6514
H -2.8193 -0.7599 -3.0925

Rotational constants (GHz): 2.345, 0.479, 0.467

N[C@@H](CC(F)F)C(F)F, C4H7F4N:

16
N[C@@H](CC(F)F)C(F)F
H -0.0823 -0.4048 -1.5731
H 1.4998 -1.4051 0.0788
C -0.9956 -1.2207 0.9639
F 0.1396 2.0023 -2.4381
N 1.3729 -0.5624 0.6261
F 0.0316 2.6210 -0.3435
C 0.4281 1.6110 -1.1687
C -0.0144 -0.1370 0.5618
H 1.6271 -0.7890 1.5781
H -0.1551 0.6811 1.2705
C -0.3387 0.3601 -0.8395
H 1.5052 1.5057 -1.0734
F -0.8609 -2.2991 0.1435
H -2.0375 -0.9026 0.9338
F -0.7190 -1.6474 2.2233
H -1.4007 0.5872 -0.9434

Rotational constants (GHz): 3.208, 0.763, 0.719

N[C@@H](CC(F)F)c1ccc(Cl)cc1, C9H10ClF2N:

23
N[C@@H](CC(F)F)c1ccc(Cl)cc1
N 1.4977 1.4172 0.6735
C 1.1489 -1.2387 -0.3077
C -0.3988 1.5682 -0.8635
C 0.1313 0.9551 0.4367
Cl -0.0647 -5.0379 -0.1452
H 0.3673 1.4875 -1.6358
C 1.0990 -2.6199 -0.4561
H 1.8408 1.0354 1.5456
F 0.2060 3.8065 -0.3444
C 0.1117 -0.5520 0.3216
H 1.5172 2.4243 0.7549
H 2.0027 -0.6846 -0.6707
C -1.0434 -2.6549 0.6620
C -0.9780 -1.2737 0.8037
H 1.9010 -3.1556 -0.9421
C 0.0007 -3.3158 0.0307
F -1.8034 3.1389 0.1875
H -0.5600 1.2308 1.2411
H -1.2043 3.4180 -1.6843
C -0.8247 3.0075 -0.7502
H -1.2746 1.0116 -1.1985
H -1.8856 -3.2149 1.0404
H -1.7867 -0.7528 1.3006

Rotational constants (GHz): 2.139, 0.261, 0.246

N[C@@H](CC(F)F)c1cccs1, C7H9F2NS:

20
N[C@@H](CC(F)F)c1cccs1
S -0.6756 -1.6111 -1.2938
H -1.8883 0.9807 0.8861
H 1.9796 -1.6941 1.7313
H -3.6517 0.3908 -0.9884
F 0.9988 2.4778 0.9102
H 2.6215 0.4509 0.8153
F 2.3874 2.4211 -0.7796
C -2.2372 -1.0598 -1.7316
C 1.3381 1.7721 -0.2080
C -0.5962 -0.5136 0.0305
C -1.7392 0.2321 0.1214
H 0.3582 0.1431 1.7764
H 2.0383 -0.1542 -0.7412
H 0.4649 -2.2928 1.6440
H -2.7507 -1.5037 -2.5677
C 0.6396 -0.4072 0.8721
H 0.4954 1.8199 -0.8949
C -2.6862 -0.0807 -0.8931
N 1.1561 -1.7472 1.1454
C 1.7472 0.3759 0.1657

Rotational constants (GHz): 1.464, 0.624, 0.546

N[C@@H](CC1CC1)c1ccc([N+](=O)[O-])cc1, C11H14N2O2:

29
N[C@@H](CC1CC1)c1ccc([N+](=O)[O-])cc1
C 0.3629 -1.3608 -0.5772
O -2.8697 4.8097 -0.0758
H 1.9123 -0.2407 0.3745
H 0.5540 -0.9132 -1.5554
C 0.8379 1.9658 -0.4133
N 0.4826 -0.9081 1.8173
C 0.1733 0.9628 0.2909
H 0.7286 3.9738 -1.2072
C -1.0631 3.3842 -0.2044
H 0.8815 -0.3300 2.5457
H -2.7558 2.6100 0.8432
C 0.8299 -0.3799 0.5013
C 0.2273 3.1862 -0.6678
C 1.0354 -2.7053 -0.4901
H 0.8666 -1.8377 1.9223
H -1.6317 0.4240 1.3051
H -0.5575 -3.7191 -1.6422
H 2.1180 -2.6794 -0.5215
C -1.1243 1.1982 0.7483
H 1.8465 1.7934 -0.7653
C 0.3904 -3.8872 -1.1527
C 0.4240 -3.7988 0.3473
O -1.0836 5.5189 -1.0732
N -1.7217 4.6680 -0.4705
C -1.7525 2.4104 0.5021
H 1.0269 -4.6162 -1.6293
H -0.7193 -1.4868 -0.4834
H -0.5017 -3.5711 0.8553
H 1.0828 -4.4710 0.8758

Rotational constants (GHz): 1.852, 0.229, 0.225

N[C@@H](CC1CCC1)C1CCC1, C10H19N:

30
N[C@@H](CC1CCC1)C1CCC1
C 0.8969 0.7194 -1.6467
H 1.9880 1.2598 0.7716
H 0.0963 2.8065 -1.2013
H 1.8963 1.0797 -1.3906
C -1.6880 -1.8413 2.8933
C -1.5738 -1.6540 1.3644
C -0.5025 -0.8650 3.0554
C 0.3693 -0.0020 0.7287
H 1.2093 -1.2334 -0.8039
H -0.8532 0.1624 3.1724
C -0.1308 -1.1463 1.5795
H -0.4821 -0.7976 -1.0649
H -2.2178 -0.8442 1.0167
C 0.8215 0.5153 -3.1771
H -2.6302 -1.5817 3.3700
H -0.4177 2.2100 -4.0372
H 0.5818 -1.9724 1.5230
H -1.4076 -2.8514 3.1868
H 1.1948 2.6532 -3.4508
H -1.7214 -2.5239 0.7285
H 1.7277 0.2168 -3.6999
H 0.2368 -1.0818 3.8237
H -0.3767 0.8067 0.7937
N 1.6784 0.4160 1.2359
H -1.0983 1.5969 -1.7107
C 0.3513 1.9808 -3.3034
C 0.4879 -0.4144 -0.7319
H 0.0180 -0.1781 -3.4292
H 1.6076 0.6414 2.2207
C -0.0618 1.9225 -1.8167

Rotational constants (GHz): 2.509, 0.493, 0.460